Vibrations (calculated, isolated molecules, harmonic)

O=C(O[C@]12CC[C@H]1OC[C@H]2OC(F)(F)F)c1cc[nH]n1, C11H11F3N2O4

Vibrational wavenumbers, cm⁻¹: 19, 30, 42, 58, 76, 93, 111, 150, 176, 197, 214, 242, 258, 310, 335, 372, 403, 448, 481, 507, 511, 570, 581, 630, 636, 645, 666, 675, 692, 709, 744, 772, 808, 830, 850, 870, 887, 905, 946, 949, 963, 986, 1004, 1025, 1058, 1074, 1095, 1102, 1109, 1132, 1156, 1176, 1192, 1204, 1220, 1222, 1230, 1245, 1270, 1274, 1282, 1294, 1320, 1329, 1345, 1363, 1371, 1410, 1430, 1470, 1483, 1492, 1516, 1527, 1562, 1774, 3017, 3087, 3101, 3101, 3149, 3151, 3169, 3173, 3271, 3292, 3677
Zero-point energy: 143.4 kcal/mol
Entropy at 298.15 K (vibrations below 60 cm^-1 counted as 60): 553.9 J/(mol K)
Rotational constants (GHz): 0.512, 0.217, 0.169

O=C(O[C@]12CC[C@H]1OC[C@@H]2OC(F)(F)F)c1cc[nH]n1, C11H11F3N2O4

Vibrational wavenumbers, cm⁻¹: 26, 29, 40, 60, 76, 89, 102, 143, 167, 186, 208, 246, 268, 292, 335, 376, 419, 448, 464, 490, 512, 570, 611, 628, 637, 649, 667, 692, 716, 724, 770, 779, 807, 821, 853, 872, 887, 917, 937, 946, 958, 964, 983, 997, 1046, 1063, 1074, 1095, 1118, 1129, 1154, 1177, 1188, 1200, 1209, 1221, 1224, 1254, 1264, 1266, 1277, 1278, 1314, 1327, 1344, 1352, 1396, 1410, 1422, 1469, 1483, 1488, 1512, 1517, 1563, 1778, 3008, 3080, 3086, 3130, 3133, 3141, 3152, 3159, 3272, 3292, 3676
Zero-point energy: 143.1 kcal/mol
Entropy at 298.15 K (vibrations below 60 cm^-1 counted as 60): 554.7 J/(mol K)
Rotational constants (GHz): 0.464, 0.275, 0.202

O=C(O[C@]12CC[C@@H]1OC[C@H]2OC(F)(F)F)c1cc[nH]n1, C11H11F3N2O4

Vibrational wavenumbers, cm⁻¹: 26, 32, 40, 49, 76, 100, 103, 156, 179, 203, 209, 219, 279, 300, 328, 388, 412, 451, 458, 500, 522, 568, 588, 620, 636, 649, 678, 691, 702, 712, 773, 793, 810, 827, 852, 854, 885, 888, 902, 916, 946, 966, 989, 1012, 1027, 1066, 1069, 1097, 1118, 1136, 1145, 1158, 1194, 1202, 1206, 1221, 1224, 1236, 1248, 1269, 1275, 1292, 1310, 1346, 1348, 1369, 1409, 1415, 1438, 1483, 1484, 1499, 1505, 1515, 1562, 1774, 3005, 3071, 3105, 3108, 3130, 3142, 3171, 3182, 3271, 3292, 3678
Zero-point energy: 143.1 kcal/mol
Entropy at 298.15 K (vibrations below 60 cm^-1 counted as 60): 552.7 J/(mol K)
Rotational constants (GHz): 0.613, 0.216, 0.188

CO[C@H]1C(=O)NC(=O)[C@H]1c1ccc(Cl)cc1, C11H10ClNO3

Vibrational wavenumbers, cm⁻¹: 30, 39, 52, 97, 116, 139, 146, 185, 225, 243, 268, 324, 346, 376, 405, 414, 478, 509, 541, 618, 636, 646, 660, 708, 732, 761, 774, 826, 836, 846, 903, 952, 962, 978, 980, 1037, 1063, 1121, 1125, 1155, 1190, 1194, 1203, 1212, 1222, 1262, 1289, 1307, 1329, 1347, 1365, 1376, 1381, 1443, 1482, 1500, 1521, 1535, 1624, 1650, 1804, 1848, 3022, 3041, 3054, 3099, 3157, 3175, 3199, 3214, 3216, 3621
Zero-point energy: 123.1 kcal/mol
Entropy at 298.15 K (vibrations below 60 cm^-1 counted as 60): 503.2 J/(mol K)
Rotational constants (GHz): 1.069, 0.245, 0.222

COC#CCOC(F)(F)F, C5H5F3O2

Vibrational wavenumbers, cm⁻¹: 25, 34, 54, 120, 138, 159, 249, 268, 346, 439, 447, 511, 561, 607, 642, 673, 772, 852, 1003, 1030, 1063, 1180, 1188, 1211, 1241, 1304, 1319, 1339, 1426, 1480, 1501, 1504, 1510, 2355, 3057, 3084, 3142, 3143, 3183
Zero-point energy: 63.1 kcal/mol
Entropy at 298.15 K (vibrations below 60 cm^-1 counted as 60): 429.0 J/(mol K)
Rotational constants (GHz): 2.900, 0.592, 0.549

CCN(C)C(=O)CC(=O)O, C6H11NO3

Vibrational wavenumbers, cm⁻¹: 35, 41, 62, 90, 128, 178, 196, 241, 325, 367, 421, 434, 479, 505, 635, 655, 670, 797, 832, 896, 929, 962, 975, 1013, 1096, 1117, 1150, 1172, 1239, 1285, 1294, 1319, 1346, 1396, 1422, 1437, 1450, 1484, 1500, 1501, 1503, 1518, 1522, 1546, 1679, 1832, 3044, 3049, 3067, 3068, 3116, 3119, 3126, 3129, 3144, 3164, 3282
Zero-point energy: 110.0 kcal/mol
Entropy at 298.15 K (vibrations below 60 cm^-1 counted as 60): 440.0 J/(mol K)
Rotational constants (GHz): 2.315, 0.787, 0.623